Enthalpies of homolysis (calculated, isolated molecules, 298.15 K, ±0.02 eV)

**CC(=O)Nc1cscc1C(N)=O**

bond	radicals formed	enthalpy of homolysis (eV)
C-H	CC(=O)Nc1[c]scc1C(N)=O + hydrogen atom, [H]	5.132
C-H	CC(=O)Nc1cs[c]c1C(N)=O + hydrogen atom, [H]	5.051
C-N	CC([NH])=O + NC(=O)c1[c]csc1	5.039
N-H	CC(=O)Nc1cscc1C([NH])=O + hydrogen atom, [H]	4.825
C-C	CC(=O)Nc1[c]csc1 + N[C]=O	4.716
C-N	CC(=O)Nc1cscc1[C]=O + amino radical, [NH2]	4.326
C-H	[CH2]C(=O)Nc1cscc1C(N)=O + hydrogen atom, [H]	4.238
N-H	CC(=O)[N]c1cscc1C(N)=O + hydrogen atom, [H]	4.175
C-C	methyl radical, [CH3] + NC(=O)c1cscc1N[C]=O	3.885
C-N	acetyl radical, C[C]=O + [NH]c1cscc1C(N)=O	3.598

**CN(Cc1ccc(Cl)cc1)C(=O)CB(O)O**

bond	radicals formed	enthalpy of homolysis (eV)
B-O	CN(Cc1ccc(Cl)cc1)C(=O)C[B]O + hydroxyl radical, [OH]	6.539
O-H	CN(Cc1ccc(Cl)cc1)C(=O)CB([O])O + hydrogen atom, [H]	5.067
C-H	CN(Cc1c[c]c(Cl)cc1)C(=O)CB(O)O + hydrogen atom, [H]	4.964
C-H	CN(Cc1[c]cc(Cl)cc1)C(=O)CB(O)O + hydrogen atom, [H]	4.888
C-B	[CH2]C(=O)N(C)Cc1ccc(Cl)cc1 + O[B]O	4.649
C-Cl	CN(Cc1cc[c]cc1)C(=O)CB(O)O + chlorine atom, [Cl]	4.209
C-C	[CH2]N(C)C(=O)CB(O)O + Clc1cc[c]cc1	4.164
C-N	C[N]Cc1ccc(Cl)cc1 + O=[C]CB(O)O	4.100
C-H	CN(Cc1ccc(Cl)cc1)C(=O)[CH]B(O)O + hydrogen atom, [H]	4.087
C-H	[CH2]N(Cc1ccc(Cl)cc1)C(=O)CB(O)O + hydrogen atom, [H]	4.038
C-N	methyl radical, [CH3] + O=C(CB(O)O)[N]Cc1ccc(Cl)cc1	3.975
C-C	CN([C]=O)Cc1ccc(Cl)cc1 + [CH2]B(O)O	3.817
C-H	CN([CH]c1ccc(Cl)cc1)C(=O)CB(O)O + hydrogen atom, [H]	3.740
C-N	C[N]C(=O)CB(O)O + [CH2]c1ccc(Cl)cc1	3.441

**COC(=O)c1cccc(OCS)c1**

bond	radicals formed	enthalpy of homolysis (eV)
C-H	COC(=O)c1[c]ccc(OCS)c1 + hydrogen atom, [H]	4.975
C-H	COC(=O)c1[c]c(OCS)ccc1 + hydrogen atom, [H]	4.917
C-H	COC(=O)c1c[c]cc(OCS)c1 + hydrogen atom, [H]	4.902
C-H	COC(=O)c1cc[c]c(OCS)c1 + hydrogen atom, [H]	4.885
C-C	CO[C]=O + SCOc1c[c]ccc1	4.683
C-O	COC(=O)c1c[c]ccc1 + [O]CS	4.377
C-O	methoxy radical, C[O] + O=[C]c1cccc(OCS)c1	4.365
C-H	[CH2]OC(=O)c1cccc(OCS)c1 + hydrogen atom, [H]	4.347
C-H	COC(=O)c1cccc(O[CH]S)c1 + hydrogen atom, [H]	4.095
C-O	methyl radical, [CH3] + [O]C(=O)c1cccc(OCS)c1	3.807
S-H	COC(=O)c1cccc(OC[S])c1 + hydrogen atom, [H]	3.776
C-S	[CH2]Oc1cccc(C(=O)OC)c1 + sulfanyl radical, [SH]	3.145
C-O	COC(=O)c1cccc([O])c1 + [CH2]S	2.665

**CP(C)CP(C)(C)=O**

bond	radicals formed	enthalpy of homolysis (eV)
C-H	[CH2]P(C)(=O)CP(C)C + hydrogen atom, [H]	4.464
C-H	[CH2]P(C)CP(C)(C)=O + hydrogen atom, [H]	4.270
C-H	CP(C)[CH]P(C)(C)=O + hydrogen atom, [H]	4.049
C-P	CP(C)C[P](C)=O + methyl radical, [CH3]	3.733
C-P	[CH2]P(C)C + C[P](C)=O	3.580
C-P	C[P]C + [CH2]P(C)(C)=O	3.284
C-P	methyl radical, [CH3] + C[P]CP(C)(C)=O	3.200

**C=COC(C=Cc1ccc(F)cc1)SC**

bond	radicals formed	enthalpy of homolysis (eV)
C-F	C=COC(C=Cc1cc[c]cc1)SC + fluorine atom, [F]	5.491
C-C	[CH]=CC(OC=C)SC + Fc1cc[c]cc1	5.134
C-H	C=COC(C=Cc1c[c]c(F)cc1)SC + hydrogen atom, [H]	4.994
C-H	C=COC(C=Cc1[c]cc(F)cc1)SC + hydrogen atom, [H]	4.903
C-H	[CH]=COC(C=Cc1ccc(F)cc1)SC + hydrogen atom, [H]	4.869
C-H	C=COC([C]=Cc1ccc(F)cc1)SC + hydrogen atom, [H]	4.789
C-H	C=[C]OC(C=Cc1ccc(F)cc1)SC + hydrogen atom, [H]	4.728
C-H	C=COC(C=[C]c1ccc(F)cc1)SC + hydrogen atom, [H]	4.563
C-O	vinyl radical, [CH]=C + CSC([O])C=Cc1ccc(F)cc1	4.159
C-C	C=CO[CH]SC + [CH]=Cc1ccc(F)cc1	4.151
C-H	[CH2]SC(C=Cc1ccc(F)cc1)OC=C + hydrogen atom, [H]	4.122
C-H	C=CO[C](C=Cc1ccc(F)cc1)SC + hydrogen atom, [H]	3.404
C-S	C=COC([S])C=Cc1ccc(F)cc1 + methyl radical, [CH3]	3.186
C-S	C=CO[CH]C=Cc1ccc(F)cc1 + C[S]	2.298
C-O	C=C[O] + CS[CH]C=Cc1ccc(F)cc1	1.912

**1-hydroxymethylnaphthalene, OCc1cccc2ccccc12**

bond	radicals formed	enthalpy of homolysis (eV)
C-H	OCc1cc[c]c2ccccc12 + hydrogen atom, [H]	4.904
C-H	OCc1cccc2[c]cccc12 + hydrogen atom, [H]	4.899
C-H	OCc1c[c]cc2ccccc12 + hydrogen atom, [H]	4.892
C-H	OCc1cccc2c[c]ccc12 + hydrogen atom, [H]	4.890
C-H	OCc1cccc2ccc[c]c12 + hydrogen atom, [H]	4.886
C-H	OCc1[c]ccc2ccccc12 + hydrogen atom, [H]	4.885
C-H	OCc1cccc2cc[c]cc12 + hydrogen atom, [H]	4.885
O-H	[O]Cc1cccc2ccccc12 + hydrogen atom, [H]	4.575
C-C	[CH2]O + [c]1cccc2ccccc12	4.312
C-H	O[CH]c1cccc2ccccc12 + hydrogen atom, [H]	3.596
C-O	hydroxyl radical, [OH] + [CH2]c1cccc2ccccc12	3.490